# Computed reaction thermochemistry (isolated molecules, 298.15 K, ±0.02 eV)

reaction: ΔH (eV)
CCCOCCl + chlorine, ClCl → CCC(Cl)OCCl + hydrogen chloride, Cl: -1.457
CCCOCCl + chlorine, ClCl → CCCOC(Cl)Cl + hydrogen chloride, Cl: -1.241
CCCOCCl + water, O → CCCOCO + hydrogen chloride, Cl: 0.069
CCCOCCl + methane, C → propane, CCC + COCCl: 0.253
CCCOCCl + methane, C → ethane, CC + CCOCCl: 0.113